Electron affinities of radicals, computed (gas phase, 298.15 K, ±1.9 kJ/mol)

{"radical": "CCCN=CC[NH]", "anion": "CCCN=CC[NH-]", "electron_affinity_kj_per_mol": 101.3}
{"radical": "[CH2]C(=O)NCC=NCC", "anion": "[CH2-]C(=O)NCC=NCC", "electron_affinity_kj_per_mol": 155.7}
{"radical": "[CH2]C(=O)OCC=NCC", "anion": "[CH2-]C(=O)OCC=NCC", "electron_affinity_kj_per_mol": 188.5}
{"radical": "CCN=CCC[O]", "anion": "CCN=CCC[O-]", "electron_affinity_kj_per_mol": 199.2}
{"radical": "CCCN=CC[S]", "anion": "CCCN=CC[S-]", "electron_affinity_kj_per_mol": 225.1}
{"radical": "CCCN=C[CH]C=O", "anion": "CCCN=C[CH-]C=O", "electron_affinity_kj_per_mol": 231.2}
{"radical": "CCN=CC[N]C(C)=O", "anion": "CCN=CC[N-]C(C)=O", "electron_affinity_kj_per_mol": 282.0}